Calculated positions (Å), relaxed molecules. Atoms in the order of the SMILES, hydrogens last

CP(C)CC(=O)OC(=O)CS

Positions:
C1 0.485 -0.825 -1.559
P2 2.082 -0.005 -1.169
C3 2.758 -1.211 0.033
C4 1.527 1.350 -0.009
C5 0.582 0.877 1.036
O6 0.852 0.392 2.091
O7 -0.741 1.087 0.625
C8 -1.716 0.191 0.975
O9 -1.510 -0.925 1.349
C10 -3.078 0.770 0.713
S11 -3.534 0.511 -1.026
H12 -0.004 -1.246 -0.680
H13 0.691 -1.634 -2.260
H14 -0.190 -0.122 -2.045
H15 3.008 -2.121 -0.510
H16 3.675 -0.818 0.471
H17 2.056 -1.452 0.831
H18 1.072 2.132 -0.611
H19 2.427 1.731 0.472
H20 -3.079 1.845 0.865
H21 -3.801 0.294 1.367
H22 -3.560 -0.824 -0.957

FCO[SiH2]c1ccc(F)cc1

Positions:
F1 2.239 -0.351 -2.201
C2 1.393 -1.434 -2.037
O3 0.134 -1.123 -2.488
Si4 -0.721 0.181 -1.927
C5 -0.537 0.349 -0.090
C6 0.511 1.102 0.457
C7 0.677 1.221 1.832
C8 -0.225 0.574 2.658
F9 -0.077 0.688 3.986
C10 -1.277 -0.180 2.168
C11 -1.422 -0.286 0.790
H12 1.395 -1.667 -0.971
H13 1.788 -2.251 -2.633
H14 -0.249 1.414 -2.578
H15 -2.117 -0.111 -2.286
H16 1.211 1.605 -0.198
H17 1.481 1.798 2.264
H18 -1.958 -0.659 2.856
H19 -2.245 -0.869 0.399

O=C(O)C[C@@H]1O[C@@H]1O

Positions:
O1 -0.361 -1.697 -0.905
C2 -0.901 -0.617 -0.911
O3 -1.464 -0.099 -2.007
C4 -1.015 0.295 0.282
C5 0.302 0.991 0.580
O6 1.371 0.819 -0.376
C7 1.510 0.240 0.918
O8 1.557 -1.115 1.034
H9 -1.303 -0.726 -2.725
H10 -1.307 -0.313 1.138
H11 -1.789 1.032 0.090
H12 0.198 2.008 0.940
H13 2.273 0.698 1.532
H14 0.931 -1.517 0.410

CC(=O)N[C@@H]1N[C@@H]1c1ccccc1

Positions:
C1 -1.335 2.522 -1.057
C2 -0.609 1.365 -1.693
O3 0.443 1.498 -2.294
N4 -1.201 0.145 -1.553
C5 -0.478 -1.033 -1.896
N6 -0.905 -2.209 -1.161
C7 0.437 -1.653 -0.903
C8 0.655 -1.003 0.417
C9 -0.126 -1.326 1.524
C10 0.088 -0.687 2.741
C11 1.079 0.281 2.858
C12 1.858 0.609 1.752
C13 1.646 -0.028 0.536
H14 -1.307 3.370 -1.734
H15 -0.804 2.794 -0.145
H16 -2.366 2.283 -0.806
H17 -1.959 0.030 -0.903
H18 -0.229 -1.116 -2.944
H19 -0.848 -3.033 -1.744
H20 1.283 -2.189 -1.316
H21 -0.902 -2.071 1.418
H22 -0.520 -0.944 3.598
H23 1.243 0.780 3.803
H24 2.624 1.368 1.834
H25 2.231 0.244 -0.333

CC[C@@H](O)SC

Positions:
C1 1.691 0.131 1.750
C2 0.266 0.437 1.313
C3 0.003 -0.001 -0.120
O4 0.203 -1.386 -0.307
S5 -1.669 0.516 -0.583
C6 -1.620 0.076 -2.329
H7 1.901 -0.934 1.673
H8 1.855 0.441 2.780
H9 2.409 0.660 1.122
H10 0.065 1.507 1.390
H11 -0.450 -0.068 1.966
H12 0.709 0.481 -0.798
H13 -0.486 -1.841 0.186
H14 -2.602 0.294 -2.743
H15 -1.403 -0.981 -2.449
H16 -0.874 0.670 -2.850

CP(C)CO/C=C/C(N)=O

Positions:
C1 2.268 1.240 -1.908
P2 1.421 -0.356 -2.223
C3 2.532 -1.493 -1.307
C4 0.058 -0.215 -0.995
O5 0.542 0.115 0.305
C6 -0.378 0.246 1.273
C7 -1.706 0.105 1.171
C8 -2.510 0.306 2.396
N9 -3.854 0.157 2.224
O10 -2.034 0.596 3.480
H11 3.192 1.269 -2.484
H12 2.495 1.377 -0.852
H13 1.635 2.060 -2.249
H14 3.469 -1.586 -1.855
H15 2.076 -2.481 -1.253
H16 2.736 -1.135 -0.300
H17 -0.641 0.556 -1.334
H18 -0.481 -1.167 -0.955
H19 0.064 0.498 2.226
H20 -2.202 -0.141 0.243
H21 -4.243 -0.172 1.362
H22 -4.441 0.220 3.035

CC#CCC(=O)C(=O)COC

Positions:
C1 -2.273 0.387 4.467
C2 -1.556 0.666 3.227
C3 -0.965 0.892 2.201
C4 -0.263 1.145 0.954
C5 -0.294 -0.028 -0.002
O6 -0.828 -1.088 0.215
C7 0.424 0.195 -1.340
O8 0.986 1.240 -1.562
C9 0.361 -0.964 -2.314
O10 0.967 -0.691 -3.538
C11 2.380 -0.752 -3.477
H12 -2.745 -0.592 4.421
H13 -1.593 0.398 5.317
H14 -3.047 1.131 4.640
H15 0.786 1.399 1.127
H16 -0.675 2.008 0.427
H17 0.788 -1.849 -1.825
H18 -0.690 -1.190 -2.497
H19 2.707 -1.745 -3.152
H20 2.785 0.004 -2.805
H21 2.745 -0.568 -4.482

COCCC(=O)COc1ccccc1

Positions:
C1 -0.707 -2.597 1.768
O2 0.426 -1.908 1.283
C3 1.122 -2.666 0.314
C4 2.262 -1.810 -0.200
C5 1.692 -0.568 -0.858
O6 1.119 -0.618 -1.918
C7 1.869 0.722 -0.082
O8 1.290 1.839 -0.693
C9 -0.068 1.975 -0.610
C10 -0.910 1.072 0.031
C11 -2.280 1.335 0.071
C12 -2.807 2.474 -0.519
C13 -1.952 3.365 -1.163
C14 -0.588 3.121 -1.209
H15 -1.408 -2.818 0.959
H16 -1.190 -1.954 2.498
H17 -0.416 -3.536 2.250
H18 1.499 -3.592 0.759
H19 0.453 -2.924 -0.514
H20 2.927 -1.553 0.625
H21 2.821 -2.366 -0.950
H22 1.502 0.564 0.938
H23 2.939 0.926 -0.017
H24 -0.530 0.167 0.483
H25 -2.933 0.631 0.568
H26 -3.870 2.666 -0.483
H27 -2.347 4.255 -1.630
H28 0.089 3.801 -1.702